Computed reaction enthalpies from bond strengths (isolated molecules, 298.15 K, bond dissociation enthalpies in kJ/mol, ±2 kJ/mol)

O=[N+]([O-])c1c[nH]cn1 + CCl → C + O=[N+]([O-])c1c[nH]c(Cl)n1; broken H-C in O=[N+]([O-])c1c[nH]cn1 494.0, C-Cl in CCl 349.7; formed H-C in C 438.0, C-Cl in O=[N+]([O-])c1c[nH]c(Cl)n1 413.9; ΔH 843.7 - 851.9 = -8.2 kJ/mol